## Calculated deprotonation enthalpies (gas phase, 298.15 K, from a machine-learned potential, ±0.5 kcal/mol)

### NCC1(C(=O)O)CCC1

ion formed: atom; deprotonation enthalpy (kcal/mol)
NCC1(C(=O)[O-])CCC1: O; 341.1

### CC(C)CC(=O)CC#N

CC(C)CC(=O)[CH-]C#N: C; 335.8
CC(C)[CH-]C(=O)CC#N: C; 351.0

### CC(=O)CC=CCCl

[CH2-]C(=O)CC=CCCl: C; 359.0

### O=Cc1ncc(S)cn1

O=Cc1ncc([S-])cn1: S; 318.4

### COC(O)CC(F)F

COC([O-])CC(F)F: O; 355.6

### OC1CNCCO1

[O-]C1CNCCO1: O; 362.1
OC1C[N-]CCO1: N; 377.8

### CC(=O)ONCF

[CH2-]C(=O)ONCF: C; 363.0

### C#CCC(=O)OCF

C#C[CH-]C(=O)OCF: C; 344.3
[C-]#CCC(=O)OCF: C; 369.6

### NCNS(=O)(=O)CN

NC[N-]S(=O)(=O)CN: N; 341.9
[NH-]CS(=O)(=O)NCN: N; 363.6
[NH-]CNS(=O)(=O)CN: N; 363.8
N[CH-]S(=O)(=O)NCN: C; 370.4

### COCC(C)CC(=O)O

COCC(C)CC(=O)[O-]: O; 343.9
COCC(C)[CH-]C(=O)O: C; 365.4